## Computed bond dissociation enthalpies (isolated molecules, 298.15 K, from a machine-learned potential, ±0.6 kcal/mol)

### COc1nnn([Si](C)(CC(=O)O)CC(C)c2nn[nH]n2)n1

bond,radicals formed,bond dissociation enthalpy (kcal/mol)
C-O,[CH3] (methyl radical) + CC(C[Si](C)(CC(=O)O)n1nnc([O])n1)c1nn[nH]n1,69.3
C-O,C[O] (methoxy radical) + CC(C[Si](C)(CC(=O)O)n1n[c]nn1)c1nn[nH]n1,111.9
N-Si,COC1=N[N]N=N1 + CC(C[Si](C)CC(=O)O)c1nn[nH]n1,111.4
C-Si,COc1nnn([Si](CC(=O)O)CC(C)c2nn[nH]n2)n1 + [CH3] (methyl radical),94.3
C-Si,COc1nnn([Si](C)CC(C)c2nn[nH]n2)n1 + [CH2]C(=O)O,90.6
C-C,[CH2][Si](C)(CC(C)c1nn[nH]n1)n1nnc(OC)n1 + O=[C]O,93.1
C-O,COc1nnn([Si](C)(C[C]=O)CC(C)c2nn[nH]n2)n1 + [OH] (hydroxyl radical),110.4
C-Si,COc1nnn([Si](C)CC(=O)O)n1 + [CH2]C(C)c1nn[nH]n1,97.4
C-C,[CH2][Si](C)(CC(=O)O)n1nnc(OC)n1 + C[CH]c1nn[nH]n1,81.6
C-C,COc1nnn([Si](C)(C[CH]c2nn[nH]n2)CC(=O)O)n1 + [CH3] (methyl radical),79.0
C-C,C[CH]C[Si](C)(CC(=O)O)n1nnc(OC)n1 + [c]1nn[nH]n1,115.3
C-H,[CH2]Oc1nnn([Si](C)(CC(=O)O)CC(C)c2nn[nH]n2)n1 + [H] (hydrogen atom),100.6
C-H,[CH2][Si](CC(=O)O)(CC(C)c1nn[nH]n1)n1nnc(OC)n1 + [H] (hydrogen atom),100.7
C-H,COc1nnn([Si](C)([CH]C(=O)O)CC(C)c2nn[nH]n2)n1 + [H] (hydrogen atom),96.2
O-H,COc1nnn([Si](C)(CC([O])=O)CC(C)c2nn[nH]n2)n1 + [H] (hydrogen atom),110.2
C-H,COc1nnn([Si](C)([CH]C(C)c2nn[nH]n2)CC(=O)O)n1 + [H] (hydrogen atom),96.7
C-H,COc1nnn([Si](C)(C[C](C)c2nn[nH]n2)CC(=O)O)n1 + [H] (hydrogen atom),86.9
C-H,[CH2]C(C[Si](C)(CC(=O)O)n1nnc(OC)n1)c1nn[nH]n1 + [H] (hydrogen atom),102.8
N-H,COc1nnn([Si](C)(CC(=O)O)CC(C)C2=N[N]N=N2)n1 + [H] (hydrogen atom),111.2

### NCC#[N+][O-]

bond,radicals formed,bond dissociation enthalpy (kcal/mol)
C-N,[NH2] (amino radical) + [CH2]C#[N+][O-],71.7
C-C,[CH2]N + [C]#[N+][O-],88.4
N-H,[NH]CC#[N+][O-] + [H] (hydrogen atom),102.7
C-H,N[CH]C#[N+][O-] + [H] (hydrogen atom),81.0